Computed conformers (gas phase, atoms numbered as in the SMILES, hydrogens last, machine-learned potential, ±0.4 kJ/mol):

CSc1ncc(C/N=C/[C@]23CCC[C@@H]2COCC3)nn1:

conformer: shape, relative energy (kJ/mol)
- 1: C1-S2-C3-N4 -180°; C5-C6-C7-N8 -40°; C6-C7-N8-C9 -125°; N8-C9-C10-C11 3°, 0.0
- 2: C1-S2-C3-N4 -1°; C5-C6-C7-N8 32°; C6-C7-N8-C9 -117°; N8-C9-C10-C11 95°, 1.0
- 3: C1-S2-C3-N4 179°; C5-C6-C7-N8 -2°; C6-C7-N8-C9 129°; N8-C9-C10-C11 5°, 2.3
- 4: C1-S2-C3-N4 0°; C5-C6-C7-N8 -55°; C6-C7-N8-C9 -116°; N8-C9-C10-C11 6°, 3.4
- 5: C1-S2-C3-N4 0°; C5-C6-C7-N8 39°; C6-C7-N8-C9 125°; N8-C9-C10-C11 2°, 4.5

CSc1ncc(C/N=C\[C@]23CCC[C@@H]2COCC3)nn1:

- 1: C1-S2-C3-N4 179°; C5-C6-C7-N8 50°; C6-C7-N8-C9 123°; N8-C9-C10-C11 -67°; C9 on C10 axial; C11 on C10 equatorial; C13 on C14 equatorial, 0.0
- 2: C1-S2-C3-N4 1°; C5-C6-C7-N8 -55°; C6-C7-N8-C9 -117°; N8-C9-C10-C11 -68°; C9 on C10 axial; C11 on C10 equatorial; C13 on C14 equatorial, 2.4
- 3: C1-S2-C3-N4 -1°; C5-C6-C7-N8 49°; C6-C7-N8-C9 117°; N8-C9-C10-C11 -65°; C9 on C10 axial; C11 on C10 equatorial; C13 on C14 equatorial, 3.3
- 4: C1-S2-C3-N4 0°; C5-C6-C7-N8 35°; C6-C7-N8-C9 140°; N8-C9-C10-C11 -72°; C9 on C10 axial; C11 on C10 equatorial; C13 on C14 equatorial, 4.3
- 5: C1-S2-C3-N4 180°; C5-C6-C7-N8 -49°; C6-C7-N8-C9 -123°; N8-C9-C10-C11 -66°, 16.9